# Reaction thermochemistry, calculated (gas phase, 298.15 K, from a machine-learned potential, ±0.7 kcal/mol)

reaction	type	ΔH (kcal/mol)	ΔG (kcal/mol)
CC(=O)COC(=O)NCBr + hydrogen chloride, Cl -> CC(=O)COC(=O)NCCl + hydrogen bromide, Br	exchange of bromine for chlorine	1.6	1.4
CC(=O)COC(=O)NCBr + water, O -> CC(O)(O)COC(=O)NCBr	hydration of the carbonyl group	-8.3	4.0
CC(=O)COC(=O)NCBr + chlorine, ClCl -> CC(=O)C(Cl)OC(=O)NCBr + hydrogen chloride, Cl	chlorination of a saturated carbon	-25.8	-25.0
CC(=O)COC(=O)NCBr + ammonia, N -> CC(=O)COC(=O)NCN + hydrogen bromide, Br	exchange of bromine for amino	0.7	1.1
CC(=O)COC(=O)NCC#N + methane, C -> hydrogen cyanide, C#N + CCNC(=O)OCC(C)=O	exchange of groups with methane	4.3	4.0
CC(=O)COC(=O)NCC#N + chlorine, ClCl -> CC(=O)C(Cl)OC(=O)NCC#N + hydrogen chloride, Cl	chlorination of a saturated carbon	-26.1	-25.4
CC(=O)COC(=O)NCC#N + water, O -> CC(=O)CO + N#CCNC(=O)O	hydrolysis of the C(=O)-O bond	0.6	-1.2
CC(=O)COC(=O)NCC#N + hydrogen, [H][H] -> CC(O)COC(=O)NCC#N	hydrogenation of the C=O bond	-16.0	-6.9
CC(=O)COC(=O)NCC(C)(C)C + methane, C -> neopentane, CC(C)(C)C + CNC(=O)OCC(C)=O	exchange of groups with methane	5.6	3.7
CC(=O)COC(=O)NCC(C)(C)C + chlorine, ClCl -> CC(=O)C(Cl)OC(=O)NCC(C)(C)C + hydrogen chloride, Cl	chlorination of a saturated carbon	-27.0	-26.2
CC(=O)COC(=O)NCC(C)(C)C + hydrogen cyanide, C#N -> CC(C)(C)CNC(=O)OCC(C)(O)C#N	addition of hydrogen cyanide to the carbonyl group	-13.1	-0.8
CC(=O)COC(=O)NCC(C)(C)C + water, O -> CC(=O)COC(=O)O + CC(C)(C)CN	hydrolysis of the C(=O)-N bond	11.3	9.3
CC(=O)COC(=O)NCC(C)C + hydrogen, [H][H] -> CC(C)CNC(=O)OCC(C)O	hydrogenation of the C=O bond	-16.6	-7.0
CC(=O)COC(=O)NCC(C)C + methylamine, CN -> CN=C(C)COC(=O)NCC(C)C + water, O	imine formation with methylamine	0.5	0.9
CC(=O)COC(=O)NCC(C)C + chlorine, ClCl -> CC(C)CNC(=O)OCC(=O)CCl + hydrogen chloride, Cl	chlorination of a saturated carbon	-24.3	-23.6
CC(=O)COC(=O)NCC(C)C + water, O -> CC(=O)CO + CC(C)CNC(=O)O	hydrolysis of the C(=O)-O bond	0.8	-1.7
CC(=O)COC(=O)NCC(F)(F)F + hydrogen cyanide, C#N -> CC(O)(C#N)COC(=O)NCC(F)(F)F	addition of hydrogen cyanide to the carbonyl group	-12.8	-0.2
CC(=O)COC(=O)NCC(F)(F)F + water, O -> CC(=O)COC(=O)O + NCC(F)(F)F	hydrolysis of the C(=O)-N bond	6.7	5.1
CC(=O)COC(=O)NCC(F)(F)F + methanol, CO -> COC(C)(O)COC(=O)NCC(F)(F)F	addition of methanol to the carbonyl group	-9.4	4.1
CC(=O)COC(=O)NCC(F)(F)F + methane, C -> CCNC(=O)OCC(C)=O + fluoroform, FC(F)F	exchange of groups with methane	6.8	4.9
CC(=O)COC(=O)NCC(N)=O + chlorine, ClCl -> CC(=O)C(Cl)OC(=O)NCC(N)=O + hydrogen chloride, Cl	chlorination of a saturated carbon	-25.3	-24.3
CC(=O)COC(=O)NCC(N)=O + water, O -> CC(O)(O)COC(=O)NCC(N)=O	hydration of the carbonyl group	-5.8	6.9
CC(=O)COC(=O)NCC(N)=O + chlorine, ClCl -> NC(=O)CNC(=O)OCC(=O)CCl + hydrogen chloride, Cl	chlorination of a saturated carbon	-24.1	-23.1
CC(=O)COC(=O)NCC(N)=O + hydroxylamine, NO -> CC(COC(=O)NCC(N)=O)=NO + water, O	oxime formation	-8.9	-7.9
CC(=O)COC(=O)NCC1CC1 + methylamine, CN -> CN=C(C)COC(=O)NCC1CC1 + water, O	imine formation with methylamine	0.4	1.8
CC(=O)COC(=O)NCC1CC1 + chlorine, ClCl -> CC(=O)C(Cl)OC(=O)NCC1CC1 + hydrogen chloride, Cl	chlorination of a saturated carbon	-26.8	-26.4
CC(=O)COC(=O)NCC1CC1 + methane, C -> ethane, CC + O=CCOC(=O)NCC1CC1	exchange of groups with methane	10.7	10.0
CC(=O)COC(=O)NCC1CC1 + hydrogen cyanide, C#N -> CC(O)(C#N)COC(=O)NCC1CC1	addition of hydrogen cyanide to the carbonyl group	-13.7	-1.6
CC(=O)COC(=O)NCCN + methanol, CO -> COC(C)(O)COC(=O)NCCN	addition of methanol to the carbonyl group	-9.1	4.3
CC(=O)COC(=O)NCCN + chlorine, ClCl -> CC(=O)COC(=O)NCC(N)Cl + hydrogen chloride, Cl	chlorination of a saturated carbon	-35.5	-34.5
CC(=O)COC(=O)NCCN + water, O -> CC(=O)COC(=O)O + NCCN	hydrolysis of the C(=O)-N bond	10.5	9.0
CC(=O)COC(=O)NCCN + chlorine, ClCl -> NCCNC(=O)OCC(=O)CCl + hydrogen chloride, Cl	chlorination of a saturated carbon	-24.0	-23.0